Relaxed molecules: calculated positions (Å); atoms in the order of the SMILES, hydrogens last

**C=C(C)[C@H](N)CC1CC1**

Angles: C1–C2–C3 122°, C1–C2–C4 120°, C3–C2–C4 118°, C2–C4–N5 109°, C2–C4–C6 112°, N5–C4–C6 109°, C4–C6–C7 113°, C6–C7–C8 119°, C6–C7–C9 120°, C8–C7–C9 60°, C7–C8–C9 60°, C7–C9–C8 60°

atom x y z
C1 1.534 -2.499 -1.120
C2 0.789 -1.841 -0.228
C3 -0.083 -2.552 0.765
C4 0.803 -0.332 -0.190
N5 1.267 0.110 1.128
C6 -0.584 0.252 -0.458
C7 -0.582 1.755 -0.562
C8 -1.873 2.500 -0.385
C9 -0.805 2.594 0.670
H10 2.158 -1.970 -1.827
H11 1.532 -3.580 -1.167
H12 0.139 -2.214 1.776
H13 -1.138 -2.341 0.580
H14 0.063 -3.628 0.706
H15 1.464 0.007 -0.999
H16 2.221 -0.194 1.274
H17 1.265 1.121 1.169
H18 -1.261 -0.047 0.347
H19 -0.963 -0.181 -1.386
H20 0.100 2.163 -1.297
H21 -2.751 1.913 -0.156
H22 -2.053 3.367 -1.002
H23 -0.270 3.527 0.761
H24 -0.972 2.069 1.598

**OCCC(c1ccccc1)c1ccccc1**

Angles: O1–C2–C3 108°, C2–C3–C4 113°, C3–C4–C5 114°, C3–C4–C11 111°, C5–C4–C11 111°, C4–C5–C6 118°, C4–C5–C10 123°, C6–C5–C10 118°, C5–C6–C7 121°, C6–C7–C8 120°, C7–C8–C9 119°, C8–C9–C10 120°, C5–C10–C9 121°, C4–C11–C12 120°, C4–C11–C16 121°, C12–C11–C16 119°, C11–C12–C13 121°, C12–C13–C14 120°, C13–C14–C15 120°, C14–C15–C16 120°, C11–C16–C15 121°

atom x y z
O1 -0.131 -2.662 -2.348
C2 0.320 -1.349 -2.669
C3 1.092 -0.819 -1.481
C4 0.241 -0.744 -0.210
C5 1.027 -0.350 1.025
C6 0.460 -0.591 2.280
C7 1.118 -0.229 3.446
C8 2.365 0.387 3.380
C9 2.939 0.635 2.141
C10 2.275 0.266 0.972
C11 -0.947 0.178 -0.407
C12 -2.235 -0.342 -0.517
C13 -3.328 0.498 -0.718
C14 -3.142 1.871 -0.816
C15 -1.858 2.400 -0.710
C16 -0.772 1.561 -0.503
H17 -0.646 -2.993 -3.084
H18 0.971 -1.373 -3.546
H19 -0.530 -0.697 -2.886
H20 1.952 -1.468 -1.299
H21 1.473 0.172 -1.741
H22 -0.157 -1.745 -0.036
H23 -0.513 -1.063 2.335
H24 0.662 -0.427 4.405
H25 2.882 0.670 4.286
H26 3.908 1.111 2.077
H27 2.745 0.460 0.019
H28 -2.378 -1.412 -0.449
H29 -4.321 0.078 -0.795
H30 -3.988 2.525 -0.970
H31 -1.708 3.468 -0.780
H32 0.221 1.982 -0.401